## Conformers (computed, isolated molecules, atoms numbered as in the SMILES, hydrogens last, ±0.1 kcal/mol)

### CC(=O)[C@@H]1C[C@@H](C(=O)NC2CC2)[C@@H]2CC[C@]2(Sc2ccccc2)C1

{"conformer": "1", "shape": "C1-C2-C4-C5 -163°; C5-C6-C7-O8 83°; C6-C7-N9-C10 172°; C7-N9-C10-C11 144°; C15-C16-S17-C18 57°", "relative_energy_kcal_per_mol": 0.00}
{"conformer": "2", "shape": "C1-C2-C4-C5 -167°; C5-C6-C7-O8 82°; C6-C7-N9-C10 177°; C7-N9-C10-C11 -75°; C15-C16-S17-C18 57°", "relative_energy_kcal_per_mol": 0.13}
{"conformer": "3", "shape": "C1-C2-C4-C5 -91°; C5-C6-C7-O8 69°; C6-C7-N9-C10 -179°; C7-N9-C10-C11 -144°; C15-C16-S17-C18 58°", "relative_energy_kcal_per_mol": 0.32}
{"conformer": "4", "shape": "C1-C2-C4-C5 -90°; C5-C6-C7-O8 60°; C6-C7-N9-C10 177°; C7-N9-C10-C11 74°; C15-C16-S17-C18 60°", "relative_energy_kcal_per_mol": 0.37}
{"conformer": "5", "shape": "C1-C2-C4-C5 -90°; C5-C6-C7-O8 47°; C6-C7-N9-C10 -179°; C7-N9-C10-C11 69°; C15-C16-S17-C18 60°", "relative_energy_kcal_per_mol": 0.54}

### CC(=O)[C@@H]1C[C@H](C(=O)NC2CC2)[C@@H]2CC[C@@]2(Sc2ccccc2)C1

{"conformer": "1", "shape": "C1-C2-C4-C5 73°; C5-C6-C7-O8 -171°; C6-C7-N9-C10 -178°; C7-N9-C10-C11 138°; C15-C16-S17-C18 75°", "relative_energy_kcal_per_mol": 0.00}
{"conformer": "2", "shape": "C1-C2-C4-C5 76°; C5-C6-C7-O8 -169°; C6-C7-N9-C10 180°; C7-N9-C10-C11 141°; C15-C16-S17-C18 77°", "relative_energy_kcal_per_mol": 0.02}
{"conformer": "3", "shape": "C1-C2-C4-C5 45°; C5-C6-C7-O8 2°; C6-C7-N9-C10 173°; C7-N9-C10-C11 151°; C15-C16-S17-C18 61°", "relative_energy_kcal_per_mol": 0.22}
{"conformer": "4", "shape": "C1-C2-C4-C5 74°; C5-C6-C7-O8 -175°; C6-C7-N9-C10 -176°; C7-N9-C10-C11 -81°; C15-C16-S17-C18 75°", "relative_energy_kcal_per_mol": 0.41}
{"conformer": "5", "shape": "C1-C2-C4-C5 -172°; C5-C6-C7-O8 4°; C6-C7-N9-C10 175°; C7-N9-C10-C11 83°; C15-C16-S17-C18 68°", "relative_energy_kcal_per_mol": 1.54}

### CC(=O)[C@@H]1C[C@@H](C(=O)Nc2cc[nH]n2)C[C@@H](CN)[C@@H]1CCO

{"conformer": "1", "shape": "C1-C2-C4-C5 -90°; C5-C6-C7-O8 64°; C6-C7-N9-C10 178°; C7-N9-C10-C11 2°; C15-C16-C17-N18 68°; C2 on C4 axial; C7 on C6 equatorial; C17 on C16 equatorial; C20 on C19 equatorial; hydrogen bond O22-H···N18 1.92 Å", "relative_energy_kcal_per_mol": 0.00}
{"conformer": "2", "shape": "C1-C2-C4-C5 -84°; C5-C6-C7-O8 40°; C6-C7-N9-C10 -175°; C7-N9-C10-C11 -3°; C15-C16-C17-N18 -57°; C2 on C4 axial; C7 on C6 equatorial; C17 on C16 equatorial; C20 on C19 equatorial", "relative_energy_kcal_per_mol": 3.24}
{"conformer": "3", "shape": "C1-C2-C4-C5 -84°; C5-C6-C7-O8 32°; C6-C7-N9-C10 -175°; C7-N9-C10-C11 0°; C15-C16-C17-N18 -169°; hydrogen bond O22-H···N18 1.99 Å", "relative_energy_kcal_per_mol": 4.10}
{"conformer": "4", "shape": "C1-C2-C4-C5 -115°; C5-C6-C7-O8 66°; C6-C7-N9-C10 179°; C7-N9-C10-C11 1°; C15-C16-C17-N18 69°; C2 on C4 axial; C7 on C6 equatorial; C17 on C16 equatorial; C20 on C19 equatorial", "relative_energy_kcal_per_mol": 4.31}
{"conformer": "5", "shape": "C1-C2-C4-C5 -61°; C5-C6-C7-O8 26°; C6-C7-N9-C10 -174°; C7-N9-C10-C11 -3°; C15-C16-C17-N18 -60°; C2 on C4 axial; C7 on C6 equatorial; C17 on C16 equatorial; C20 on C19 equatorial", "relative_energy_kcal_per_mol": 4.41}

### CC(=O)[C@@H]1C[C@@H](C(=O)Nc2cc[nH]n2)C[C@@H](CN)[C@H]1CCO

{"conformer": "1", "shape": "C1-C2-C4-C5 -50°; C5-C6-C7-O8 39°; C6-C7-N9-C10 9°; C7-N9-C10-C11 -45°; C15-C16-C17-N18 -178°; C2 on C4 axial; C7 on C6 equatorial; C17 on C16 equatorial; C20 on C19 axial; hydrogen bond O22-H···N18 1.91 Å", "relative_energy_kcal_per_mol": 0.00}
{"conformer": "2", "shape": "C1-C2-C4-C5 178°; C5-C6-C7-O8 82°; C6-C7-N9-C10 175°; C7-N9-C10-C11 4°; C15-C16-C17-N18 -63°; C2 on C4 axial; C7 on C6 equatorial; C17 on C16 equatorial; C20 on C19 axial", "relative_energy_kcal_per_mol": 2.13}
{"conformer": "3", "shape": "C1-C2-C4-C5 -50°; C5-C6-C7-O8 38°; C6-C7-N9-C10 -174°; C7-N9-C10-C11 -3°; C15-C16-C17-N18 -62°; C2 on C4 axial; C7 on C6 equatorial; C17 on C16 equatorial; C20 on C19 axial", "relative_energy_kcal_per_mol": 3.04}
{"conformer": "4", "shape": "C1-C2-C4-C5 -48°; C5-C6-C7-O8 46°; C6-C7-N9-C10 -177°; C7-N9-C10-C11 1°; C15-C16-C17-N18 39°; C2 on C4 axial; C7 on C6 equatorial; C17 on C16 equatorial; C20 on C19 axial", "relative_energy_kcal_per_mol": 3.68}
{"conformer": "5", "shape": "C1-C2-C4-C5 -177°; C5-C6-C7-O8 -119°; C6-C7-N9-C10 178°; C7-N9-C10-C11 6°; C15-C16-C17-N18 -180°; C2 on C4 axial; C7 on C6 equatorial; C17 on C16 equatorial; C20 on C19 axial; hydrogen bond N9-H···O22 2.06 Å", "relative_energy_kcal_per_mol": 4.26}

### CC(=O)[C@@H]1C[C@@H](C(F)(F)F)[C@](F)(C#CNO)[C@]1(N)/C=N\O

{"conformer": "1", "shape": "C1-C2-C4-C5 -157°; C5-C6-C7-F8 54°; C14-N15-O16-H30 -117°; C11-C17-N18-H31 -75°; C11-C17-C19-N20 88°; hydrogen bond N18-H···O21 2.02 Å", "relative_energy_kcal_per_mol": 0.00}
{"conformer": "2", "shape": "C1-C2-C4-C5 -156°; C5-C6-C7-F8 -67°; C14-N15-O16-H30 114°; C11-C17-N18-H31 -76°; C11-C17-C19-N20 94°; hydrogen bond N18-H···O21 2.04 Å", "relative_energy_kcal_per_mol": 0.58}
{"conformer": "3", "shape": "C1-C2-C4-C5 -156°; C5-C6-C7-F8 174°; C14-N15-O16-H30 -115°; C11-C17-N18-H31 -76°; C11-C17-C19-N20 92°; hydrogen bond N18-H···O21 2.03 Å", "relative_energy_kcal_per_mol": 0.75}
{"conformer": "4", "shape": "C1-C2-C4-C5 -30°; C5-C6-C7-F8 57°; C14-N15-O16-H30 -116°; C11-C17-N18-H31 173°; C11-C17-C19-N20 -92°", "relative_energy_kcal_per_mol": 1.11}
{"conformer": "5", "shape": "C1-C2-C4-C5 -30°; C5-C6-C7-F8 180°; C14-N15-O16-H30 115°; C11-C17-N18-H31 55°; C11-C17-C19-N20 -91°", "relative_energy_kcal_per_mol": 2.87}

### CC(=O)[C@@H]1C[C@H](C(F)(F)F)[C@@](F)(C#CNO)[C@@]1(N)/C=N/O

{"conformer": "1", "shape": "C1-C2-C4-C5 -149°; C5-C6-C7-F8 63°; C14-N15-O16-H30 118°; C11-C17-N18-H31 67°; C11-C17-C19-N20 96°", "relative_energy_kcal_per_mol": 0.00}
{"conformer": "2", "shape": "C1-C2-C4-C5 -150°; C5-C6-C7-F8 -176°; C14-N15-O16-H30 -112°; C11-C17-N18-H31 -52°; C11-C17-C19-N20 94°", "relative_energy_kcal_per_mol": 0.59}
{"conformer": "3", "shape": "C1-C2-C4-C5 -67°; C5-C6-C7-F8 175°; C14-N15-O16-H30 -116°; C11-C17-N18-H31 -180°; C11-C17-C19-N20 115°; hydrogen bond N18-H···O3 2.17 Å", "relative_energy_kcal_per_mol": 1.04}
{"conformer": "4", "shape": "C1-C2-C4-C5 6°; C5-C6-C7-F8 -54°; C14-N15-O16-H30 116°; C11-C17-N18-H31 -51°; C11-C17-C19-N20 111°", "relative_energy_kcal_per_mol": 1.63}
{"conformer": "5", "shape": "C1-C2-C4-C5 18°; C5-C6-C7-F8 57°; C14-N15-O16-H30 119°; C11-C17-N18-H31 150°; C11-C17-C19-N20 -121°", "relative_energy_kcal_per_mol": 2.91}